Distorted molecules, calculated positions (Å) and forces (eV/Å, ±0.009). Atoms in the order of the SMILES, hydrogens last

# CC(=O)O/C=C/C=C\C#N

Energy above the relaxed shape: 1.727 eV

{"atoms": ["C", "C", "O", "O", "C", "C", "C", "C", "C", "N", "H", "H", "H", "H", "H", "H", "H"],
 "positions": [[-2.532, 2.668, -0.543], [-1.07, 2.185, -0.576], [-0.118, 2.933, -0.976], [-0.989, 0.833, -0.163], [0.311, 0.346, -0.263], [0.548, -0.908, 0.261], [1.89, -1.409, 0.125], [2.215, -2.682, 0.572], [1.27, -3.569, 1.05], [0.385, -4.3, 1.46], [-3.072, 1.965, -1.055], [-2.89, 2.592, 0.559], [-2.621, 3.587, -0.826], [1.17, 1.081, -0.588], [-0.287, -1.418, 0.514], [2.662, -0.772, -0.129], [3.145, -3.054, 0.503]],
 "forces": [[2.458, -4.814, 5.268], [1.534, 2.743, -1.293], [-3.377, -3.667, 1.824], [1.517, 2.229, -1.165], [1.639, -0.222, 1.078], [2.149, 4.022, -2.847], [-1.46, -3.178, 2.272], [-2.021, 3.07, -1.076], [-5.305, -3.963, 2.282], [3.941, 3.131, -1.759], [-1.576, -1.414, -1.443], [0.611, 0.081, -1.715], [-0.395, 5.264, -1.997], [-2.191, -1.464, 0.486], [-2.065, -2.074, 1.139], [1.274, 1.186, -0.815], [3.266, -0.927, -0.237]]}

# PCc1ccncc1

Energy above the relaxed shape: 0.152 eV

{"atoms": ["P", "C", "C", "C", "C", "N", "C", "C", "H", "H", "H", "H", "H", "H", "H", "H"],
 "positions": [[1.159, 1.022, -2.399], [0.605, 1.513, -0.69], [0.039, 0.396, 0.127], [0.85, -0.399, 0.932], [0.283, -1.447, 1.645], [-1.017, -1.752, 1.616], [-1.79, -0.983, 0.845], [-1.317, 0.085, 0.093], [1.874, -0.134, -2.014], [0.002, 0.287, -2.74], [1.473, 1.952, -0.198], [-0.129, 2.309, -0.819], [1.828, -0.224, 1.001], [0.902, -2.072, 2.276], [-2.843, -1.233, 0.83], [-2.003, 0.665, -0.511]],
 "forces": [[-0.002, -0.005, 0.001], [-0.009, 0.004, -0.013], [-0.07, -0.033, 0.016], [-3.613, -0.676, -0.241], [-0.105, 0.045, -0.047], [-0.006, -0.015, 0.006], [0.041, 0.013, 0.002], [-0.027, -0.006, -0.011], [0.003, 0.002, 0.0], [-0.004, 0.001, -0.002], [0.01, 0.01, 0.008], [0.008, -0.005, 0.005], [3.777, 0.679, 0.263], [0.015, -0.009, 0.012], [-0.016, -0.007, -0.001], [-0.003, 0.002, 0.003]]}